**Calculated acidities (gas phase, 298.15 K, from a machine-learned potential, ±0.02 eV)**

OCCCC=Cc1cccs1

ion formed: atom | deprotonation enthalpy (eV)
[O-]CCCC=Cc1cccs1: O | 15.957

NC(F)(F)c1c[nH]nn1

NC(F)(F)c1c[n-]nn1: N | 14.347
[NH-]C(F)(F)c1c[nH]nn1: N | 15.782

COCCC(=O)OCP(C)C

COC[CH-]C(=O)OCP(C)C: C | 15.582